Calculated enthalpies of homolysis (isolated molecules, 298.15 K, from a machine-learned potential, ±2 kJ/mol):

NCc1cccc(S)n1:

| bond | radicals formed | enthalpy of homolysis (kJ/mol) |
| --- | --- | --- |
| C-H | NCc1[c]ccc(S)n1 + hydrogen atom, [H] | 475 |
| C-H | NCc1cc[c]c(S)n1 + hydrogen atom, [H] | 475 |
| C-H | NCc1c[c]cc(S)n1 + hydrogen atom, [H] | 466 |
| N-H | [NH]Cc1cccc(S)n1 + hydrogen atom, [H] | 415 |
| C-C | [CH2]N + Sc1ccc[c]n1 | 386 |
| S-H | NCc1cccc([S])n1 + hydrogen atom, [H] | 357 |
| C-S | NCc1ccc[c]n1 + sulfanyl radical, [SH] | 352 |
| C-H | N[CH]c1cccc(S)n1 + hydrogen atom, [H] | 318 |
| C-N | amino radical, [NH2] + [CH2]c1cccc(S)n1 | 310 |

Nc1cccc(Br)n1:

| bond | radicals formed | enthalpy of homolysis (kJ/mol) |
| --- | --- | --- |
| C-H | Nc1cc[c]c(Br)n1 + hydrogen atom, [H] | 484 |
| C-H | Nc1[c]ccc(Br)n1 + hydrogen atom, [H] | 477 |
| C-H | Nc1c[c]cc(Br)n1 + hydrogen atom, [H] | 470 |
| C-N | amino radical, [NH2] + Brc1ccc[c]n1 | 446 |
| N-H | [NH]c1cccc(Br)n1 + hydrogen atom, [H] | 399 |
| C-Br | Nc1ccc[c]n1 + bromine atom, [Br] | 327 |

Nc1cccc(CO)n1:

| bond | radicals formed | enthalpy of homolysis (kJ/mol) |
| --- | --- | --- |
| C-H | Nc1cc[c]c(CO)n1 + hydrogen atom, [H] | 480 |
| C-H | Nc1[c]ccc(CO)n1 + hydrogen atom, [H] | 477 |
| C-H | Nc1c[c]cc(CO)n1 + hydrogen atom, [H] | 470 |
| O-H | Nc1cccc(C[O])n1 + hydrogen atom, [H] | 444 |
| C-N | amino radical, [NH2] + OCc1ccc[c]n1 | 444 |
| C-C | Nc1ccc[c]n1 + [CH2]O | 409 |
| N-H | [NH]c1cccc(CO)n1 + hydrogen atom, [H] | 396 |
| C-O | [CH2]c1cccc(N)n1 + hydroxyl radical, [OH] | 352 |
| C-H | Nc1cccc([CH]O)n1 + hydrogen atom, [H] | 332 |